# Calculated hydrolysis of the C(=O)-O bond with O by substituent (gas phase, 298.15 K, ±2 kJ/mol)

substituent: molecule, product, reaction enthalpy (kJ/mol)
dimethylamino: CN(C)C(N)C(=O)OCCN, CN(C)C(N)C(=O)O + NCCO, 9.8
isopropyl: CC(C)C(N)C(=O)OCCN, CC(C)C(N)C(=O)O + NCCO, 11.8
vinyl: C=CC(N)C(=O)OCCN, C=CC(N)C(=O)O + NCCO, 12.8
ethynyl: C#CC(N)C(=O)OCCN, C#CC(N)C(=O)O + NCCO, 15.1
chloro: NCCOC(=O)C(N)Cl, NC(Cl)C(=O)O + NCCO, 15.7